**Conformers of CC(=O)OCOc1cccc(C(C)=O)c1 (calculated, gas phase, atoms numbered as in the SMILES, hydrogens last, ±0.4 kJ/mol)**

{"conformer": "1", "shape": "C1-C2-O4-C5 177°; C2-O4-C5-O6 -83°; O4-C5-O6-C7 -72°; C5-O6-C7-C8 -172°; C10-C11-C12-C13 0°", "energy_above_the_lowest_kj_per_mol": 0.00}
{"conformer": "2", "shape": "C1-C2-O4-C5 176°; C2-O4-C5-O6 -82°; O4-C5-O6-C7 -73°; C5-O6-C7-C8 10°; C10-C11-C12-C13 179°", "energy_above_the_lowest_kj_per_mol": 2.60}
{"conformer": "3", "shape": "C1-C2-O4-C5 175°; C2-O4-C5-O6 -82°; O4-C5-O6-C7 -74°; C5-O6-C7-C8 -168°; C10-C11-C12-C13 -179°", "energy_above_the_lowest_kj_per_mol": 2.69}
{"conformer": "4", "shape": "C1-C2-O4-C5 -179°; C2-O4-C5-O6 -178°; O4-C5-O6-C7 -76°; C5-O6-C7-C8 -171°; C10-C11-C12-C13 2°", "energy_above_the_lowest_kj_per_mol": 3.47}
{"conformer": "5", "shape": "C1-C2-O4-C5 179°; C2-O4-C5-O6 -179°; O4-C5-O6-C7 -76°; C5-O6-C7-C8 7°; C10-C11-C12-C13 -179°", "energy_above_the_lowest_kj_per_mol": 7.11}